## Computed conformers of Fc1ccncc1/C=C\C1CCCCCC1 (gas phase, atoms numbered as in the SMILES, hydrogens last, machine-learned potential, ±0.004 eV)

| conformer | shape | relative energy (eV) |
| --- | --- | --- |
| 1 | C6-C7-C8-C9 42°; C8-C9-C10-C11 -106° | 0.000 |
| 2 | C6-C7-C8-C9 -44°; C8-C9-C10-C11 111° | 0.009 |
| 3 | C6-C7-C8-C9 46°; C8-C9-C10-C11 -114° | 0.014 |
| 4 | C6-C7-C8-C9 130°; C8-C9-C10-C11 -121° | 0.029 |